Computed geometry of CC(=O)OCNC(=O)CN, C5H10N2O3 (gas phase, Å, at the energy minimum):

20
C5H10N2O3
H -1.4313 -0.0639 -3.5010
H -0.8964 0.6596 -0.5949
H 0.0321 -0.2357 -2.8182
H -0.9519 -2.3166 -2.2818
C -1.2191 -1.3398 -0.4351
N -0.9804 -0.0986 0.0637
O -1.3082 -2.3438 0.2455
H -1.1420 -0.7239 2.0031
H 3.2413 0.4731 1.0710
H 3.1834 2.1936 1.5028
H 2.8670 0.9288 2.7259
C -0.7537 0.1202 1.4465
H -2.4905 -1.4965 -2.0993
H -1.2059 1.0574 1.7559
O 0.6478 0.1633 1.7783
C 2.7431 1.2203 1.6866
C -1.4174 -1.3904 -1.9415
O 0.7484 2.1236 0.6878
C 1.2906 1.2530 1.3232
N -0.9571 -0.1838 -2.6188

Rotational constants (GHz): 2.249, 0.740, 0.635